Computed positions (Å) and forces (meV/Å, ±9), distorted molecules. Atoms in the order of the SMILES, hydrogens last

**O=CN(COC(F)(F)F)Cc1ccc(Cl)cc1**

Energy above the relaxed shape: 2216 meV

O1: at (-1.589, 1.147, 2.978); force (181, -30, -294)
C2: at (-1.443, 1.648, 1.887); force (-363, 459, -137)
N3: at (-0.492, 1.274, 0.980); force (2242, -2575, 2047)
C4: at (-0.155, 1.707, -0.237); force (-8164, 6839, -1441)
O5: at (0.689, 2.800, -0.320); force (2216, -42, 165)
C6: at (1.362, 2.841, -1.477); force (519, 140, -286)
F7: at (2.295, 3.766, -1.390); force (-83, 76, -32)
F8: at (1.954, 1.672, -1.763); force (11, 48, 22)
F9: at (0.571, 3.127, -2.517); force (31, -13, 152)
C10: at (0.482, 0.239, 1.311); force (-59, -675, 1224)
C11: at (0.201, -1.044, 0.576); force (4, 17, 54)
C12: at (-0.958, -1.767, 0.864); force (6, -14, -5)
C13: at (-1.249, -2.940, 0.182); force (34, 12, -8)
C14: at (-0.367, -3.390, -0.797); force (-25, 2, 13)
Cl15: at (-0.725, -4.851, -1.652); force (0, -4, 0)
C16: at (0.790, -2.689, -1.099); force (10, 22, 10)
C17: at (1.066, -1.512, -0.407); force (-35, -48, 1)
H18: at (-2.084, 2.458, 1.509); force (46, -3, -146)
H19: at (-0.282, 1.124, -1.067); force (887, -2083, -1689)
H20: at (-1.336, 2.442, -0.485); force (2329, -1955, 212)
H21: at (1.477, 0.611, 1.066); force (37, 1, 43)
H22: at (0.418, 0.096, 2.387); force (156, -171, 110)
H23: at (-1.633, -1.409, 1.632); force (1, -3, -4)
H24: at (-2.140, -3.507, 0.403); force (-14, -6, 3)
H25: at (1.459, -3.056, -1.862); force (6, -3, -8)
H26: at (1.965, -0.957, -0.641); force (22, 11, -8)

**N#Cn1ccnn1**

Energy above the relaxed shape: 243 meV

N1: at (0.441, -2.751, -1.371); force (-162, 426, 159)
C2: at (0.319, -1.673, -0.958); force (392, 298, -63)
N3: at (0.231, -0.408, -0.440); force (-585, -2248, 170)
C4: at (-0.483, -0.096, 0.695); force (2495, 4058, -2535)
C5: at (-0.243, 1.287, 0.724); force (-1718, -606, 2198)
N6: at (0.510, 1.669, -0.305); force (778, 432, -716)
N7: at (0.836, 0.649, -1.035); force (-440, 96, 317)
H8: at (-0.978, -0.745, 1.298); force (-1215, -1795, 1331)
H9: at (-0.622, 2.005, 1.481); force (457, -661, -862)